Calculated conformers (isolated molecules, atoms numbered as in the SMILES, hydrogens last, ±0.004 eV)

O=C(O)C/C=C/OCc1ccc([N+](=O)[O-])cc1:

conformer: shape, ΔE (eV)
- 1: O1-C2-O3-H18 0°; O1-C2-C4-C5 9°; C2-C4-C5-C6 127°; C5-C6-O7-C8 1°; C6-O7-C8-C9 179°, 0.000
- 2: O1-C2-O3-H18 0°; O1-C2-C4-C5 13°; C2-C4-C5-C6 126°; C5-C6-O7-C8 -1°; C6-O7-C8-C9 72°, 0.001
- 3: O1-C2-O3-H18 -1°; O1-C2-C4-C5 -13°; C2-C4-C5-C6 -128°; C5-C6-O7-C8 -1°; C6-O7-C8-C9 -71°, 0.002
- 4: O1-C2-O3-H18 0°; O1-C2-C4-C5 120°; C2-C4-C5-C6 -115°; C5-C6-O7-C8 -2°; C6-O7-C8-C9 74°, 0.023
- 5: O1-C2-O3-H18 0°; O1-C2-C4-C5 123°; C2-C4-C5-C6 -119°; C5-C6-O7-C8 -5°; C6-O7-C8-C9 74°, 0.024

O=C(O)C/C=C\OCc1ccc([N+](=O)[O-])cc1:

- 1: O1-C2-O3-H18 1°; O1-C2-C4-C5 -96°; C2-C4-C5-C6 105°; C5-C6-O7-C8 -156°; C6-O7-C8-C9 71°, 0.000
- 2: O1-C2-O3-H18 -1°; O1-C2-C4-C5 102°; C2-C4-C5-C6 -104°; C5-C6-O7-C8 153°; C6-O7-C8-C9 -70°, 0.001
- 3: O1-C2-O3-H18 -4°; O1-C2-C4-C5 9°; C2-C4-C5-C6 112°; C5-C6-O7-C8 -118°; C6-O7-C8-C9 71°, 0.005
- 4: O1-C2-O3-H18 0°; O1-C2-C4-C5 -10°; C2-C4-C5-C6 -144°; C5-C6-O7-C8 177°; C6-O7-C8-C9 72°, 0.051
- 5: O1-C2-O3-H18 0°; O1-C2-C4-C5 11°; C2-C4-C5-C6 140°; C5-C6-O7-C8 169°; C6-O7-C8-C9 173°, 0.076